Enthalpies of isomers (calculated, gas phase, 298.15 K)

C12H13NO3 (±1.1 kJ/mol):

isomer: ΔH relative to the lowest isomer listed (kJ/mol)
- COc1ccc([C@@H](C=O)/C=C\C(N)=O)cc1: 0
- COc1ccc([C@@H](C=O)/C=C/C(N)=O)cc1: 3

C13H9F3S (±3 kJ/mol):

- FC(F)(F)c1ccc(-c2ccc(S)cc2)cc1: 0
- FC(F)(F)c1ccc(-c2cccc(S)c2)cc1: 0
- FC(F)(F)c1c(S)cccc1-c1ccccc1: 34

C12H9F3OS (±3 kJ/mol):

- OCc1ccc(-c2ccc(C(F)(F)F)cc2)s1: 0
- FC(F)(F)Oc1ccc(Cc2ccccc2)s1: 28
- COc1ccc(-c2ccc(C(F)(F)F)s2)cc1: 33

C11H19F2NO2 (±1.1 kJ/mol):

- O[C@@H]1CCCC[C@@H]2CCOC[C@@]2(C(F)F)N1: 0
- O[C@@H]1CCCC[C@@H]2CCOC[C@]2(C(F)F)N1: 12
- O[C@@H]1CCCC[C@H]2CCOC[C@@]2(C(F)F)N1: 13
- O[C@@H]1CCCC[C@H]2CCOC[C@]2(C(F)F)N1: 19

C14H16ClN (±1.1 kJ/mol):

- CN(C)[C@H]1C=C[C@@H](c2ccc(Cl)cc2)C=C1: 0
- CN(C)[C@H]1C=C[C@H](c2ccc(Cl)cc2)C=C1: 1

C9H13N3O (±1 kJ/mol):

- O[C@@H](c1cnccn1)[C@H]1CCCN1: 0
- O[C@@H](c1cnccn1)[C@@H]1CCCN1: 1